Computed enthalpies of isomers (gas phase, 298.15 K)

C6H8N2O2 (±0.009 eV)

isomer: enthalpy above the lowest of these (eV)
CC(=O)OC/C=N/CC#N: 0.000
CC(=O)OC/C=N\CC#N: 0.089

C16H23ClN4O2 (±0.014 eV)

Cc1c(C=O)ccn1C[C@@H]1CN[C@@H]1NC(=O)N[C@H]1CC[C@H](Cl)C1: 0.000
Cc1c(C=O)ccn1C[C@@H]1CN[C@@H]1NC(=O)N[C@H]1CC[C@@H](Cl)C1: 0.030
Cc1c(C=O)ccn1C[C@@H]1CN[C@@H]1NC(=O)N[C@@H]1CC[C@H](Cl)C1: 0.041
Cc1c(C=O)ccn1C[C@@H]1CN[C@@H]1NC(=O)N[C@@H]1CC[C@@H](Cl)C1: 0.093

C14H17FS (±0.011 eV)

Fc1cccc2c1C[C@@H]1[C@H](CCC[C@H]1S)C2: 0.000
Fc1cccc2c1C[C@@H]1[C@H](CCC[C@@H]1S)C2: 0.066
Fc1cccc2c1C[C@@H]1[C@@H](CCC[C@@H]1S)C2: 0.084
Fc1cccc2c1C[C@@H]1[C@@H](CCC[C@H]1S)C2: 0.104

C9H13NO2 (±0.01 eV)

CC#CCOC(=O)/C=C/N(C)C: 0.000
CC#CCOC(=O)/C=C\N(C)C: 0.247

C17H23N3O2 (±0.014 eV)

NC(=O)c1c(/N=C/N2CCCC2)ccc2c1[C@@H](CCO)CC2: 0.000
NC(=O)c1c(/N=C\N2CCCC2)ccc2c1[C@@H](CCO)CC2: 0.139

C8H9NO3 (±0.02 eV)

COC(=O)CC(=N)c1ccco1: 0.000
C=C[C@@H](CC#N)OC(=O)CC=O: 0.181
O=C(O)C[C@@H]1N[C@H]1c1ccco1: 0.271
C=C(CC#N)CO/C=C/C(=O)O: 0.276
C=C(CO/C=C/CC#N)C(=O)O: 0.424
C=C(CO/C=C/C#N)OC(C)=O: 0.686
C=C[C@@H](OC/C=C/C#N)C(=O)O: 0.723
C=C(CO/C=C/C#N)C(=O)OC: 0.764
C=C[C@@H](OC(=O)CC#N)[C@@H]1CO1: 1.236
Nc1ccc([C@@H]2OCOO2)cc1: 2.135
Nc1ccc([C@@H]2COOO2)cc1: 4.249
C#CCC(=C)CO/C=C/[N+](=O)[O-]: 5.186

C5H10OS (±0.007 eV)

CO[C@@H]1C[C@H]1SC: 0.000
CO[C@@H]1C[C@@H]1SC: 0.089

C8H8O3S (±0.01 eV)

O=C(O)C/C(O)=C/c1cccs1: 0.000
O=C(O)C/C(O)=C\c1cccs1: 0.097